**Calculated enthalpies of isomers of C7H14N2O3 (gas phase, 298.15 K, from a machine-learned potential, ±0.5 kcal/mol)**

isomer	enthalpy above the lowest of these (kcal/mol)
CC(C)CN(C)C(=O)C[N+](=O)[O-]	95.0
CC(=O)[C@H](N)C(=O)OCN(C)C	43.0
CC(=O)CN[C@H](C(=O)O)N(C)C	41.5
CN(C)CC(=O)C[C@H](O)C(N)=O	35.8
CC(=O)NCC(=N)OCCCO	35.2
COC(=O)CN(C)C(=O)CCN	30.9
CC[C@H](N)C(=O)NCC(=O)OC	21.8
CC(=O)NCN(C)C(=O)CCO	20.7
CCCNC(=O)[C@H](N)OC(C)=O	15.1
CC(=O)NCC(O)CNC(C)=O	10.5
CC(C)CNC(=O)NCC(=O)O	5.9
COC(=O)NC(=O)NC(C)(C)C	0.0